## Heats of reaction (computed, gas phase, 298.15 K, ±0.6 kcal/mol)

reaction: type | reaction enthalpy (kcal/mol) | ΔG (kcal/mol)
- C#Cc1ccc(C#C)o1 + hydrogen, [H][H] ⇌ C#Cc1ccc(C=C)o1: hydrogenation of the C#C bond to C=C | -44.7 | -36.2
- C#Cc1ccc(C#C)o1 + nitric acid, O[N+](=O)[O-] ⇌ C#Cc1cc([N+](=O)[O-])c(C#C)o1 + water, O: nitration of the aromatic ring with nitric acid | -24.3 | -23.4
- C#Cc1ccc(C#N)o1 + chlorine, ClCl ⇌ C#Cc1cc(Cl)c(C#N)o1 + hydrogen chloride, Cl: chlorination of the aromatic ring | -24.6 | -24.3
- C#Cc1ccc(C#N)o1 + methane, C ⇌ acetylene, C#C + Cc1ccc(C#N)o1: exchange of groups with methane | 3.5 | 3.2
- C#Cc1ccc(C(C)(C)C)o1 + nitric acid, O[N+](=O)[O-] ⇌ C#Cc1cc([N+](=O)[O-])c(C(C)(C)C)o1 + water, O: nitration of the aromatic ring with nitric acid | -24.6 | -22.7
- C#Cc1ccc(C(C)(C)C)o1 + chlorine, ClCl ⇌ C#Cc1ccc(C(C)(C)CCl)o1 + hydrogen chloride, Cl: chlorination of a saturated carbon | -28.1 | -27.6
- C#Cc1ccc(C2CC2)o1 + hydrogen, [H][H] ⇌ C=Cc1ccc(C2CC2)o1: hydrogenation of the C#C bond to C=C | -44.1 | -35.1
- C#Cc1ccc(C2CC2)o1 + hydrogen, [H][H] ⇌ C#Cc1ccc(C(C)C)o1: opening of the three-membered ring with hydrogen | -37.6 | -29.8
- C#Cc1ccc(C=C)o1 + hydrogen, [H][H] ⇌ C#Cc1ccc(CC)o1: hydrogenation of the C=C bond | -27.5 | -19.3
- C#Cc1ccc(C=C)o1 + nitric acid, O[N+](=O)[O-] ⇌ C#Cc1cc([N+](=O)[O-])c(C=C)o1 + water, O: nitration of the aromatic ring with nitric acid | -26.8 | -25.5
- C#Cc1ccc(F)o1 + hydrogen, [H][H] ⇌ C=Cc1ccc(F)o1: hydrogenation of the C#C bond to C=C | -44.6 | -35.6
- C#Cc1ccc(F)o1 + nitric acid, O[N+](=O)[O-] ⇌ C#Cc1oc(F)cc1[N+](=O)[O-] + water, O: nitration of the aromatic ring with nitric acid | -24.0 | -22.7